## Conformers (computed, isolated molecules, atoms numbered as in the SMILES, hydrogens last, ±0.4 kJ/mol)

### C=C[C@@H](S/C=C/C=O)B(O)O

| conformer | shape | energy above the lowest (kJ/mol) |
| --- | --- | --- |
| 1 | C1-C2-C3-S4 122°; C2-C3-S4-C5 -53°; C3-S4-C5-C6 -177°; C5-C6-C7-O8 180°; C2-C3-B9-O10 95° | 0.00 |
| 2 | C1-C2-C3-S4 132°; C2-C3-S4-C5 72°; C3-S4-C5-C6 -167°; C5-C6-C7-O8 180°; C2-C3-B9-O10 25° | 6.15 |
| 3 | C1-C2-C3-S4 114°; C2-C3-S4-C5 -66°; C3-S4-C5-C6 -177°; C5-C6-C7-O8 -2°; C2-C3-B9-O10 17° | 6.47 |
| 4 | C1-C2-C3-S4 122°; C2-C3-S4-C5 -176°; C3-S4-C5-C6 178°; C5-C6-C7-O8 -180°; C2-C3-B9-O10 -29° | 7.41 |

### C=C[C@@H](S/C=C\C=O)B(O)O

| conformer | shape | energy above the lowest (kJ/mol) |
| --- | --- | --- |
| 1 | C1-C2-C3-S4 115°; C2-C3-S4-C5 -66°; C3-S4-C5-C6 -171°; C5-C6-C7-O8 -179°; C2-C3-B9-O10 17° | 0.00 |
| 2 | C1-C2-C3-S4 122°; C2-C3-S4-C5 -54°; C3-S4-C5-C6 -168°; C5-C6-C7-O8 -178°; C2-C3-B9-O10 96° | 0.03 |
| 3 | C1-C2-C3-S4 128°; C2-C3-S4-C5 -59°; C3-S4-C5-C6 -177°; C5-C6-C7-O8 -179°; C2-C3-B9-O10 32° | 0.16 |

### C=C[C@@H](S/C=C/C=O)C(C)(C)C

| conformer | shape | energy above the lowest (kJ/mol) |
| --- | --- | --- |
| 1 | C1-C2-C3-S4 115°; C2-C3-S4-C5 -65°; C3-S4-C5-C6 -177°; C5-C6-C7-O8 179°; C2-C3-C9-C10 57° | 0.00 |
| 2 | C1-C2-C3-S4 114°; C2-C3-S4-C5 -65°; C3-S4-C5-C6 -179°; C5-C6-C7-O8 -1°; C2-C3-C9-C10 56° | 6.05 |
| 3 | C1-C2-C3-S4 -15°; C2-C3-S4-C5 -66°; C3-S4-C5-C6 179°; C5-C6-C7-O8 -180°; C2-C3-C9-C10 169° | 6.74 |
| 4 | C1-C2-C3-S4 120°; C2-C3-S4-C5 -116°; C3-S4-C5-C6 -177°; C5-C6-C7-O8 -179°; C2-C3-C9-C10 -63° | 9.01 |
| 5 | C1-C2-C3-S4 104°; C2-C3-S4-C5 48°; C3-S4-C5-C6 177°; C5-C6-C7-O8 -180°; C2-C3-C9-C10 53° | 10.23 |

### C=C[C@@H](S/C=C\C=O)C(C)(C)C

| conformer | shape | energy above the lowest (kJ/mol) |
| --- | --- | --- |
| 1 | C1-C2-C3-S4 116°; C2-C3-S4-C5 -64°; C3-S4-C5-C6 -169°; C5-C6-C7-O8 -178°; C2-C3-C9-C10 176° | 0.00 |
| 2 | C1-C2-C3-S4 116°; C2-C3-S4-C5 -64°; C3-S4-C5-C6 -176°; C5-C6-C7-O8 -179°; C2-C3-C9-C10 174° | 0.16 |
| 3 | C1-C2-C3-S4 -14°; C2-C3-S4-C5 -68°; C3-S4-C5-C6 -180°; C5-C6-C7-O8 0°; C2-C3-C9-C10 -68° | 2.59 |
| 4 | C1-C2-C3-S4 -15°; C2-C3-S4-C5 -67°; C3-S4-C5-C6 -178°; C5-C6-C7-O8 -180°; C2-C3-C9-C10 -68° | 7.12 |
| 5 | C1-C2-C3-S4 101°; C2-C3-S4-C5 48°; C3-S4-C5-C6 179°; C5-C6-C7-O8 0°; C2-C3-C9-C10 53° | 7.55 |

### C=C[C@@H](S/C=C\C=O)[Si](C)(C)C

| conformer | shape | energy above the lowest (kJ/mol) |
| --- | --- | --- |
| 1 | C1-C2-C3-S4 126°; C2-C3-S4-C5 -62°; C3-S4-C5-C6 -177°; C5-C6-C7-O8 -1°; C2-C3-Si9-C10 179° | 0.00 |
| 2 | C1-C2-C3-S4 -14°; C2-C3-S4-C5 -67°; C3-S4-C5-C6 -179°; C5-C6-C7-O8 0°; C2-C3-Si9-C10 52° | 3.16 |
| 3 | C1-C2-C3-S4 125°; C2-C3-S4-C5 -60°; C3-S4-C5-C6 -172°; C5-C6-C7-O8 -179°; C2-C3-Si9-C10 180° | 4.35 |
| 4 | C1-C2-C3-S4 -15°; C2-C3-S4-C5 -66°; C3-S4-C5-C6 -176°; C5-C6-C7-O8 180°; C2-C3-Si9-C10 170° | 7.39 |

### C=C[C@@H](S/C=C\C=O)c1ccc(OC)cc1

| conformer | shape | energy above the lowest (kJ/mol) |
| --- | --- | --- |
| 1 | C1-C2-C3-S4 116°; C2-C3-S4-C5 -58°; C3-S4-C5-C6 -170°; C5-C6-C7-O8 -179°; C2-C3-C9-C10 119° | 0.00 |
| 2 | C1-C2-C3-S4 116°; C2-C3-S4-C5 -58°; C3-S4-C5-C6 -176°; C5-C6-C7-O8 -178°; C2-C3-C9-C10 116° | 0.47 |
| 3 | C1-C2-C3-S4 109°; C2-C3-S4-C5 172°; C3-S4-C5-C6 167°; C5-C6-C7-O8 178°; C2-C3-C9-C10 117° | 1.84 |
| 4 | C1-C2-C3-S4 109°; C2-C3-S4-C5 173°; C3-S4-C5-C6 169°; C5-C6-C7-O8 178°; C2-C3-C9-C10 113° | 2.44 |